# Bonds broken and formed, calculated (isolated molecules, 298.15 K, bond dissociation enthalpies in kcal/mol, ±0.5 kcal/mol)

CC(=O)COCBr + CCl -> CBr + CC(=O)COCCl; broken Br-C in CC(=O)COCBr 69.2, C-Cl in CCl 83.6; formed Br-C in CBr 70.2, C-Cl in CC(=O)COCCl 83.3; ΔH 152.8 - 153.5 = -0.7 kcal/mol

CC(CCC(F)(F)F)C(=O)O + OO -> CC(CO)C(=O)O + OCC(F)(F)F; broken C-C in CC(CCC(F)(F)F)C(=O)O 93.5, O-O in OO 50.1; formed C-O in CC(CO)C(=O)O 96.6, C-O in OCC(F)(F)F 95.1; ΔH 143.6 - 191.7 = -48.1 kcal/mol